Conformers, calculated (isolated molecules, atoms numbered as in the SMILES, hydrogens last, machine-learned potential, ±0.004 eV):

CC(=O)Oc1cc(N)no1:

conformer,shape,ΔE (eV)
1,C1-C2-O4-C5 180°; C2-O4-C5-C6 -3°; C6-C7-N8-H15 38°,0.000
2,C1-C2-O4-C5 176°; C2-O4-C5-C6 103°; C6-C7-N8-H15 -41°,0.065
3,C1-C2-O4-C5 -6°; C2-O4-C5-C6 115°; C6-C7-N8-H15 169°,0.171

CC(=O)Oc1cc(S(C)(=O)=O)on1:

conformer,shape,ΔE (eV)
1,C1-C2-O4-C5 -179°; C2-O4-C5-C6 44°; C6-C7-S8-C9 -113°,0.000
2,C1-C2-O4-C5 -179°; C2-O4-C5-C6 38°; C6-C7-S8-C9 -118°,0.000
3,C1-C2-O4-C5 -180°; C2-O4-C5-C6 1°; C6-C7-S8-C9 180°,0.096
4,C1-C2-O4-C5 15°; C2-O4-C5-C6 -134°; C6-C7-S8-C9 -118°,0.185